Distorted molecules, calculated positions (bohr) and forces (hartree/bohr, ±0.00018). Atoms in the order of the SMILES, hydrogens last

**C=C[C@H](S)S/C=C\B(O)O**

Energy above the relaxed shape: 0.0090 hartree

atom,x (bohr),y (bohr),z (bohr),Fx (hartree/bohr),Fy (hartree/bohr),Fz (hartree/bohr)
C1,0.080,3.572,6.319,0.0002,0.0002,0.0004
C2,0.934,1.848,4.698,0.0001,0.0001,0.0001
C3,-0.709,0.629,2.760,0.0005,-0.0007,0.0003
S4,-0.794,-2.795,3.129,0.0000,-0.0001,-0.0002
S5,0.554,1.332,-0.346,0.0007,-0.0005,-0.0014
C6,-1.823,-0.005,-2.249,-0.0007,0.0000,-0.0001
C7,-1.398,-1.141,-4.473,0.0008,0.0005,0.0021
B8,1.199,-1.835,-5.704,-0.0189,-0.0048,-0.0217
O9,1.124,-2.661,-8.140,-0.0087,-0.0019,-0.0088
O10,3.488,-1.791,-4.685,0.0184,0.0259,0.0890
H11,-1.868,4.190,6.285,0.0000,0.0000,-0.0001
H12,1.310,4.405,7.719,-0.0001,-0.0001,-0.0002
H13,2.883,1.224,4.746,0.0000,-0.0001,0.0000
H14,-2.622,1.385,2.849,0.0000,0.0001,-0.0003
H15,-1.673,-2.764,5.504,0.0000,0.0001,0.0001
H16,-3.722,0.297,-1.537,0.0002,0.0001,-0.0001
H17,-3.080,-1.679,-5.517,0.0008,0.0000,0.0000
H18,2.779,-3.091,-8.746,-0.0009,0.0006,0.0012
H19,3.348,-1.179,-2.785,0.0078,-0.0194,-0.0603

**COC/C=C/c1ccc(C#N)cc1**

Energy above the relaxed shape: 0.0487 hartree

atom,x (bohr),y (bohr),z (bohr),Fx (hartree/bohr),Fy (hartree/bohr),Fz (hartree/bohr)
C1,5.728,-6.238,2.309,0.0350,-0.0030,0.0399
O2,4.192,-4.328,1.623,-0.0227,0.0510,-0.0294
C3,1.970,-4.151,3.064,-0.0335,0.0030,-0.0966
C4,0.142,-2.061,2.146,0.0873,0.0179,-0.0776
C5,0.842,-0.498,0.047,-0.0675,-0.0265,0.0891
C6,-0.871,1.548,-0.800,0.0400,-0.0280,-0.0136
C7,-3.000,2.313,0.463,-0.0078,-0.0062,0.0379
C8,-4.447,4.174,-0.476,-0.0079,0.0353,-0.0559
C9,-3.976,5.298,-2.908,0.0173,-0.0232,0.0298
C10,-5.620,7.216,-3.818,-0.0358,0.0659,-0.0445
N11,-6.793,8.919,-4.766,0.0392,-0.0631,0.0371
C12,-1.768,4.522,-4.139,0.0016,0.0037,-0.0275
C13,-0.224,2.672,-3.080,0.0184,-0.0056,-0.0172
H14,7.541,-6.183,1.348,-0.0047,0.0026,-0.0113
H15,4.859,-8.031,2.082,-0.0072,-0.0218,-0.0010
H16,6.270,-5.911,4.301,-0.0020,-0.0124,0.0003
H17,2.328,-3.904,4.874,0.0215,0.0113,0.0916
H18,0.996,-5.908,2.790,-0.0116,-0.0153,0.0050
H19,-1.614,-2.000,3.001,-0.0322,0.0035,0.0154
H20,2.655,-0.652,-0.702,0.0252,-0.0047,-0.0143
H21,-3.508,1.645,2.353,0.0063,-0.0034,-0.0091
H22,-6.017,4.986,0.399,-0.0224,0.0020,0.0230
H23,-1.286,5.215,-6.048,-0.0048,0.0005,0.0149
H24,1.560,1.946,-4.076,-0.0316,0.0164,0.0138